# Heats of reaction, calculated (gas phase, 298.15 K, ±0.6 to 1.2 kcal/mol)

reaction	type	reaction enthalpy (kcal/mol)	ΔG (kcal/mol)
CCC(c1ncsn1)c1[nH]cc(CCc2cnns2)c1CCCl + hydrogen chloride, Cl → CCc1c(CCc2cnns2)c[nH]c1C(CC)c1ncsn1 + chlorine, ClCl	reverse of the chlorination of a saturated carbon	30.7	30.1
ethane, CC + CC1CCCCC1Cl → CCC1CCCCC1Cl + methane, C	reverse of the exchange of groups with methane	-2.2	-1.1
CSC(N)(Cl)C(=O)OCN + hydrogen chloride, Cl → CSC(N)C(=O)OCN + chlorine, ClCl	reverse of the chlorination of a saturated carbon	28.6	27.4
C=C(OP(=O)(O)O)c1ccc(F)cc1 + water, O → O=P(O)(O)OC(CO)c1ccc(F)cc1	reverse of the loss of water	-10.7	1.8
Nc1cocc1C(O)O → Nc1cocc1C=O + water, O	reverse of the hydration of the carbonyl group	6.7	-5.2
CCS + O=CNc1ccccc1 → O=C(CS)Nc1ccccc1 + methane, C	reverse of the exchange of groups with methane	-8.9	-6.7
CC1CCOC1 + fluoroform, FC(F)F → FC(F)(F)C1CCOC1 + methane, C	reverse of the exchange of groups with methane	-9.3	-7.1
C#Cc1cc(C(=O)O)on1 + methanol, CO → C#Cc1cc(C(=O)OC)on1 + water, O	reverse of the hydrolysis of the C(=O)-O bond	-5.6	-4.4